Bond strengths, computed (gas phase, 298.15 K, some bonds left out, ±0.02 eV)

**ON=C(Br)C1CCCS1**

bond	radicals formed	bond dissociation enthalpy (eV)
C-H	ON=C(Br)C1C[CH]CS1 + [H]	4.284
C-H	ON=C(Br)C1[CH]CCS1 + [H]	4.256
C-H	ON=C(Br)C1CC[CH]S1 + [H]	4.006
C-C	ON=[C]Br + [CH]1CCCS1	3.945
O-H	[O]N=C(Br)C1CCCS1 + [H]	3.749
C-H	ON=C(Br)[C]1CCCS1 + [H]	3.482
C-Br	ON=[C]C1CCCS1 + [Br]	3.301
N-O	[OH] + [N]=C(Br)C1CCCS1	2.625

**ON=C(Cl)C1CCC(Nc2nnn[nH]2)S1**

bond	radicals formed	bond dissociation enthalpy (eV)
C-N	[NH]C1CCC(C(Cl)=NO)S1 + [c]1nnn[nH]1	5.014
C-H	ON=C(Cl)C1[CH]CC(Nc2nnn[nH]2)S1 + [H]	4.547
C-H	ON=C(Cl)C1C[CH]C(Nc2nnn[nH]2)S1 + [H]	4.412
C-H	ON=C(Cl)C1CC[C](Nc2nnn[nH]2)S1 + [H]	4.169
C-C	ON=[C]Cl + [CH]1CCC(Nc2nnn[nH]2)S1	4.125
N-H	ON=C(Cl)C1CCC([N]c2nnn[nH]2)S1 + [H]	4.111
N-H	ON=C(Cl)C1CCC(NC2=NN=N[N]2)S1 + [H]	4.106
C-Cl	ON=[C]C1CCC(Nc2nnn[nH]2)S1 + [Cl]	4.049
O-H	[O]N=C(Cl)C1CCC(Nc2nnn[nH]2)S1 + [H]	3.877
C-H	ON=C(Cl)[C]1CCC(Nc2nnn[nH]2)S1 + [H]	3.669
C-N	ON=C(Cl)C1CC[CH]S1 + [NH]c1nnn[nH]1	3.186
N-O	[OH] + [N]=C(Cl)C1CCC(Nc2nnn[nH]2)S1	2.855

**ON=C(Cl)c1ccoc1**

bond	radicals formed	bond dissociation enthalpy (eV)
C-C	ON=[C]Cl + [c]1ccoc1	5.290
C-H	ON=C(Cl)c1[c]coc1 + [H]	5.263
C-H	ON=C(Cl)c1[c]occ1 + [H]	5.241
C-H	ON=C(Cl)c1c[c]oc1 + [H]	5.216
C-Cl	ON=[C]c1ccoc1 + [Cl]	3.896
O-H	[O]N=C(Cl)c1ccoc1 + [H]	3.772
N-O	[OH] + [N]=C(Cl)c1ccoc1	2.774

**ON=C(Cl)c1nsnc1S**

bond	radicals formed	bond dissociation enthalpy (eV)
C-C	ON=[C]Cl + Sc1[c]nsn1	4.937
C-S	ON=C(Cl)c1[c]nsn1 + [SH]	3.902
C-Cl	ON=[C]c1nsnc1S + [Cl]	3.866
S-H	ON=C(Cl)c1nsnc1[S] + [H]	3.778
O-H	[O]N=C(Cl)c1nsnc1S + [H]	3.769
N-O	[OH] + [N]=C(Cl)c1nsnc1S	2.797

**ON=C(O)C1CNCO1**

bond	radicals formed	bond dissociation enthalpy (eV)
C-O	ON=[C]C1CNCO1 + [OH]	4.895
C-C	O[C]=NO + [CH]1CNCO1	4.430
C-H	ON=C(O)C1[CH]NCO1 + [H]	4.154
C-H	ON=C(O)C1CN[CH]O1 + [H]	4.119
N-H	ON=C(O)C1C[N]CO1 + [H]	4.056
O-H	[O]N=C(O)C1CNCO1 + [H]	3.968
C-H	ON=C(O)[C]1CNCO1 + [H]	3.794
O-H	[O]C(=NO)C1CNCO1 + [H]	3.663
N-O	[OH] + [N]=C(O)C1CNCO1	2.880

**ON=C(O)c1ccc(B(O)O)cc1CC(Cl)C(S)c1cn[nH]n1**

bond	radicals formed	bond dissociation enthalpy (eV)
B-O	O[B]c1ccc(C(O)=NO)c(CC(Cl)C(S)c2cn[nH]n2)c1 + [OH]	6.659
C-H	ON=C(O)c1ccc(B(O)O)cc1CC(Cl)C(S)c1[c]n[nH]n1 + [H]	5.403
O-H	[O]B(O)c1ccc(C(O)=NO)c(CC(Cl)C(S)c2cn[nH]n2)c1 + [H]	5.210
C-C	O[C]=NO + OB(O)c1cc[c]c(CC(Cl)C(S)c2cn[nH]n2)c1	5.192
C-H	ON=C(O)c1c[c]c(B(O)O)cc1CC(Cl)C(S)c1cn[nH]n1 + [H]	5.091
C-H	ON=C(O)c1[c]cc(B(O)O)cc1CC(Cl)C(S)c1cn[nH]n1 + [H]	5.089
C-B	ON=C(O)c1cc[c]cc1CC(Cl)C(S)c1cn[nH]n1 + O[B]O	4.981
C-H	ON=C(O)c1ccc(B(O)O)[c]c1CC(Cl)C(S)c1cn[nH]n1 + [H]	4.979
N-H	ON=C(O)c1ccc(B(O)O)cc1CC(Cl)C(S)C1=N[N]N=C1 + [H]	4.922
C-C	ON=C(O)c1ccc(B(O)O)cc1CC(Cl)[CH]S + [c]1cn[nH]n1	4.725
C-C	ON=C(O)c1[c]cc(B(O)O)cc1 + [CH2]C(Cl)C(S)c1cn[nH]n1	4.665
C-O	ON=[C]c1ccc(B(O)O)cc1CC(Cl)C(S)c1cn[nH]n1 + [OH]	4.636
C-H	ON=C(O)c1ccc(B(O)O)cc1C[C](Cl)C(S)c1cn[nH]n1 + [H]	4.271
O-H	[O]N=C(O)c1ccc(B(O)O)cc1CC(Cl)C(S)c1cn[nH]n1 + [H]	4.153
C-H	ON=C(O)c1ccc(B(O)O)cc1[CH]C(Cl)C(S)c1cn[nH]n1 + [H]	4.064
S-H	ON=C(O)c1ccc(B(O)O)cc1CC(Cl)C([S])c1cn[nH]n1 + [H]	4.010
O-H	[O]C(=NO)c1ccc(B(O)O)cc1CC(Cl)C(S)c1cn[nH]n1 + [H]	3.868
C-H	ON=C(O)c1ccc(B(O)O)cc1CC(Cl)[C](S)c1cn[nH]n1 + [H]	3.797
C-Cl	ON=C(O)c1ccc(B(O)O)cc1C[CH]C(S)c1cn[nH]n1 + [Cl]	3.780
C-C	[CH2]c1cc(B(O)O)ccc1C(O)=NO + SC([CH]Cl)c1cn[nH]n1	3.606
C-C	ON=C(O)c1ccc(B(O)O)cc1C[CH]Cl + S[CH]c1cn[nH]n1	3.401
C-S	ON=C(O)c1ccc(B(O)O)cc1CC(Cl)[CH]c1cn[nH]n1 + [SH]	3.023
N-O	[OH] + [N]=C(O)c1ccc(B(O)O)cc1CC(Cl)C(S)c1cn[nH]n1	2.978

**ON=C(c1csnn1)C(F)F**

bond	radicals formed	bond dissociation enthalpy (eV)
C-H	ON=C(c1[c]snn1)C(F)F + [H]	5.213
C-C	ON=[C]C(F)F + [c]1csnn1	5.081
C-F	ON=C([CH]F)c1csnn1 + [F]	4.660
C-H	ON=C([C](F)F)c1csnn1 + [H]	4.174
O-H	[O]N=C(c1csnn1)C(F)F + [H]	3.701
N-O	[OH] + [N]=C(c1csnn1)C(F)F	2.898

**ON=C(c1nnns1)C(COCn1ccnn1)C1CO1**

bond	radicals formed	bond dissociation enthalpy (eV)
C-H	ON=C(c1nnns1)C(COCn1[c]cnn1)C1CO1 + [H]	5.313
C-H	ON=C(c1nnns1)C(COCn1c[c]nn1)C1CO1 + [H]	5.229
C-C	ON=[C]C(COCn1ccnn1)C1CO1 + [c]1nnns1	5.069
C-H	ON=C(c1nnns1)C(COCn1ccnn1)C1[CH]O1 + [H]	4.594
C-H	ON=C(c1nnns1)C(COCn1ccnn1)[C]1CO1 + [H]	4.507
C-H	ON=C(c1nnns1)C(CO[CH]n1ccnn1)C1CO1 + [H]	4.240
C-N	[CH2]OCC(C(=NO)c1nnns1)C1CO1 + C1=CN=N[N]1	4.240
C-C	ON=[C]c1nnns1 + [CH](COCn1ccnn1)C1CO1	4.236
C-H	ON=C(c1nnns1)C([CH]OCn1ccnn1)C1CO1 + [H]	4.235
C-H	ON=C([C](COCn1ccnn1)C1CO1)c1nnns1 + [H]	4.014
C-O	[CH2]C(C(=NO)c1nnns1)C1CO1 + [O]Cn1ccnn1	3.889
C-C	ON=C([CH]COCn1ccnn1)c1nnns1 + [CH]1CO1	3.752
O-H	[O]N=C(c1nnns1)C(COCn1ccnn1)C1CO1 + [H]	3.659
C-O	[O]CC(C(=NO)c1nnns1)C1CO1 + [CH2]n1ccnn1	3.643
C-C	ON=C([CH]C1CO1)c1nnns1 + [CH2]OCn1ccnn1	3.266
N-O	[OH] + [N]=C(c1nnns1)C(COCn1ccnn1)C1CO1	2.842